**Conformers, computed (gas phase, atoms numbered as in the SMILES, hydrogens last, ±0.004 eV)**

NC[C@]1(NC[C@H]2CCNC2)N[C@@](C(=O)O)(C(F)F)[C@@H](C(=O)O)O1:

{"conformer": "1", "shape": "H24-N1-C2-C3 -70°; N1-C2-C3-N4 -59°; C2-C3-N4-C5 164°; C3-N4-C5-C6 -122°; N4-C5-C6-C7 -59°; hydrogen bond N4-H···N1 2.27 Å; hydrogen bond O15-H···N11 1.96 Å", "energy_above_the_lowest_ev": 0.000}
{"conformer": "2", "shape": "H24-N1-C2-C3 -72°; N1-C2-C3-N4 -56°; C2-C3-N4-C5 170°; C3-N4-C5-C6 163°; N4-C5-C6-C7 62°; hydrogen bond N4-H···N1 2.23 Å; hydrogen bond O22-H···O23 1.89 Å", "energy_above_the_lowest_ev": 0.110}
{"conformer": "3", "shape": "H24-N1-C2-C3 -64°; N1-C2-C3-N4 -55°; C2-C3-N4-C5 -60°; C3-N4-C5-C6 -169°; N4-C5-C6-C7 69°; hydrogen bond O15-H···N11 1.95 Å; hydrogen bond O22-H···O23 1.93 Å", "energy_above_the_lowest_ev": 0.167}
{"conformer": "4", "shape": "H24-N1-C2-C3 73°; N1-C2-C3-N4 174°; C2-C3-N4-C5 -81°; C3-N4-C5-C6 -173°; N4-C5-C6-C7 -177°; hydrogen bond N11-H···N1 2.15 Å", "energy_above_the_lowest_ev": 0.170}
{"conformer": "5", "shape": "H24-N1-C2-C3 63°; N1-C2-C3-N4 64°; C2-C3-N4-C5 58°; C3-N4-C5-C6 -101°; N4-C5-C6-C7 -175°; hydrogen bond N4-H···O21 2.26 Å", "energy_above_the_lowest_ev": 0.213}

NC[C@]1(NC[C@@H]2CCNC2)N[C@](C(=O)O)(C(F)F)[C@H](C(=O)O)O1:

{"conformer": "1", "shape": "H24-N1-C2-C3 165°; N1-C2-C3-N4 173°; C2-C3-N4-C5 161°; C3-N4-C5-C6 164°; N4-C5-C6-C7 61°; hydrogen bond N11-H···O14 2.19 Å; hydrogen bond O22-H···N1 1.81 Å", "energy_above_the_lowest_ev": 0.000}
{"conformer": "2", "shape": "H24-N1-C2-C3 165°; N1-C2-C3-N4 64°; C2-C3-N4-C5 50°; C3-N4-C5-C6 164°; N4-C5-C6-C7 -62°; hydrogen bond O15-H···N11 1.93 Å; hydrogen bond O22-H···O14 1.81 Å", "energy_above_the_lowest_ev": 0.049}
{"conformer": "3", "shape": "H24-N1-C2-C3 168°; N1-C2-C3-N4 -178°; C2-C3-N4-C5 59°; C3-N4-C5-C6 164°; N4-C5-C6-C7 -63°; hydrogen bond O22-H···N1 1.88 Å", "energy_above_the_lowest_ev": 0.054}
{"conformer": "4", "shape": "H24-N1-C2-C3 172°; N1-C2-C3-N4 -52°; C2-C3-N4-C5 -58°; C3-N4-C5-C6 -178°; N4-C5-C6-C7 -63°", "energy_above_the_lowest_ev": 0.183}
{"conformer": "5", "shape": "H24-N1-C2-C3 -55°; N1-C2-C3-N4 -178°; C2-C3-N4-C5 51°; C3-N4-C5-C6 163°; N4-C5-C6-C7 -175°", "energy_above_the_lowest_ev": 0.184}